Bond dissociation enthalpies (calculated, isolated molecules, 298.15 K, some bonds left out, from a machine-learned potential, ±0.6 kcal/mol)

**Cc1ccc(CC(=O)ON=CCCO)cc1**

bond: radicals formed; bond dissociation enthalpy (kcal/mol)
C-C: [CH3] + O=C(Cc1cc[c]cc1)ON=CCCO; 103.7
C-C: Cc1cc[c]cc1 + [CH2]C(=O)ON=CCCO; 98.8
C-C: [CH2]c1ccc(C)cc1 + O=[C]ON=CCCO; 79.1
C-O: Cc1ccc(C[C]=O)cc1 + [O]N=CCCO; 75.6
N-O: Cc1ccc(CC([O])=O)cc1 + [N]=CCCO; 51.7
C-C: [CH]=NOC(=O)Cc1ccc(C)cc1 + [CH2]CO; 100.1
C-C: [CH2]C=NOC(=O)Cc1ccc(C)cc1 + [CH2]O; 76.1
C-O: [CH2]CC=NOC(=O)Cc1ccc(C)cc1 + [OH]; 97.3
C-H: [CH2]c1ccc(CC(=O)ON=CCCO)cc1 + [H]; 89.6
C-H: Cc1[c]cc(CC(=O)ON=CCCO)cc1 + [H]; 112.7
C-H: Cc1c[c]c(CC(=O)ON=CCCO)cc1 + [H]; 112.6
C-H: Cc1ccc([CH]C(=O)ON=CCCO)cc1 + [H]; 85.9
C-H: Cc1ccc(CC(=O)ON=C[CH]CO)cc1 + [H]; 88.0
C-H: Cc1ccc(CC(=O)ON=CC[CH]O)cc1 + [H]; 95.7
O-H: Cc1ccc(CC(=O)ON=CCC[O])cc1 + [H]; 107.2

**CC(=O)OC=C=Cc1ccc(Cl)cc1**

C-C: [CH3] + O=[C]OC=C=Cc1ccc(Cl)cc1; 95.2
C-O: C[C]=O + [O]C=C=Cc1ccc(Cl)cc1; 76.6
C-O: CC([O])=O + [CH]=C=Cc1ccc(Cl)cc1; 68.8
C-C: [CH]=C=COC(C)=O + Clc1cc[c]cc1; 94.4
C-Cl: CC(=O)OC=C=Cc1cc[c]cc1 + [Cl]; 97.2
C-H: [CH2]C(=O)OC=C=Cc1ccc(Cl)cc1 + [H]; 98.3
C-H: CC(=O)O[C]=C=Cc1ccc(Cl)cc1 + [H]; 91.8
C-H: CC(=O)OC=C=[C]c1ccc(Cl)cc1 + [H]; 84.4
C-H: CC(=O)OC=C=Cc1[c]cc(Cl)cc1 + [H]; 113.3
C-H: CC(=O)OC=C=Cc1c[c]c(Cl)cc1 + [H]; 114.4

**CN=CP(C)C**

C-N: [CH3] + CP(C)C=[N]; 70.5
C-P: [CH]=NC + C[P]C; 71.1
C-P: CN=C[P]C + [CH3]; 71.2
C-H: [CH2]N=CP(C)C + [H]; 87.2
C-H: CN=[C]P(C)C + [H]; 91.7
C-H: [CH2]P(C)C=NC + [H]; 97.4